Heats of reaction, calculated (isolated molecules, 298.15 K, machine-learned potential, ±0.7 kcal/mol)

reaction	ΔH (kcal/mol)	ΔG (kcal/mol)
CN(C)N1CCOC(N)C1 + ClCl ⇌ CN(C)N1CCOC(N)C1Cl + Cl	-32.8	-32.1
CN(C)N1CCOC(N)C1 + ClCl ⇌ CN(CCl)N1CCOC(N)C1 + Cl	-30.2	-30.1